Calculated geometry (gas phase, Å, at the energy minimum):

C=CC/C=C/[C@@H](O)[C@@H]1CO1, C8H12O2:

Rotational constants (GHz): 2.792, 0.561, 0.543

22
C=CC/C=C/[C@@H](O)[C@@H]1CO1 C8H12O2
O 0.436 0.126 2.562
C 0.386 0.128 0.197
H -2.204 2.720 -2.397
H 1.860 -0.821 1.397
O -0.097 -2.528 2.760
H 0.401 -2.686 0.703
H 1.229 0.509 -2.927
C -0.597 1.364 -2.253
H -1.895 -2.923 1.694
C -1.142 2.579 -2.265
H 1.416 2.044 -2.113
C 1.218 0.369 -0.815
C 0.780 -0.633 1.420
H -0.642 0.474 0.167
H -1.234 0.494 -2.368
H -1.751 -1.234 2.418
C 0.076 -1.974 1.453
C -1.260 -2.111 2.021
C 0.865 1.100 -2.080
H 0.441 -0.490 3.303
H 2.246 0.028 -0.734
H -0.533 3.465 -2.142

C=CC/C=C\[C@@H](O)[C@@H]1CO1, C8H12O2:

Rotational constants (GHz): 2.154, 0.798, 0.665

22
C=CC/C=C\[C@@H](O)[C@@H]1CO1 C8H12O2
C 1.785 1.010 -0.841
H 2.628 1.702 -0.924
C 0.109 0.898 1.050
C -0.916 -1.290 0.552
H -2.435 -1.048 2.118
H -0.335 0.687 -3.609
C 0.188 -0.574 1.303
H -0.812 -1.292 -0.527
H -0.150 -1.727 2.799
C -2.241 -1.457 1.136
H 2.206 0.077 -0.461
H 0.580 2.635 0.020
H -0.600 1.419 1.683
H -3.095 -1.594 0.487
H 1.142 -0.977 0.947
C -0.030 0.883 -2.591
H 1.979 0.465 -2.964
C 1.245 0.764 -2.225
C 0.784 1.575 0.119
O 0.062 -0.792 2.694
O -1.300 -2.546 1.119
H -0.795 1.182 -1.887

C=CC/C=C\[C@@H](O)[C@H]1CO1, C8H12O2:

Rotational constants (GHz): 1.857, 0.971, 0.719

22
C=CC/C=C\[C@@H](O)[C@H]1CO1 C8H12O2
H 2.441 0.828 0.606
H -2.212 -0.051 1.814
H 1.720 1.508 -1.553
H -2.426 2.206 -1.193
C 0.181 -0.016 -1.924
C 1.657 0.269 0.109
C 1.096 -0.860 0.916
C -1.136 0.716 -1.922
H -1.633 -1.248 0.547
C -1.453 1.739 -1.131
C 1.252 0.639 -1.107
H 0.710 -1.654 0.270
C -0.036 -0.385 1.787
H 0.521 -0.097 -2.960
O 2.147 -1.363 1.729
H 1.758 -2.021 2.312
O -0.732 -1.437 2.468
H 0.178 0.478 2.407
H -0.752 2.134 -0.408
H 0.009 -1.042 -1.588
H -1.871 0.352 -2.632
C -1.420 -0.694 1.453